**Calculated electron affinities of radicals (gas phase, 298.15 K, ±0.5 kcal/mol)**

radical	anion	electron affinity (kcal/mol)
[NH]C(=S)CB(O)O	[NH-]C(=S)CB(O)O	71.3
NC(=S)CB([O])O	NC(=S)CB([O-])O	82.2
C[N]c1cnccc1NC(=O)c1cnccn1	C[N-]c1cnccc1NC(=O)c1cnccn1	50.5
CNc1cnccc1[N]C(=O)c1cnccn1	CNc1cnccc1[N-]C(=O)c1cnccn1	71.8
[NH]C(=O)C1CCN(C2CC2)CC1	[NH-]C(=O)C1CCN(C2CC2)CC1	67.1
NC(=O)[C]1CCN(C2CC2)CC1	NC(=O)[C-]1CCN(C2CC2)CC1	26.5
[C]#CCCCCCS	[C-]#CCCCCCS	69.2
C#CCCCCC[S]	C#CCCCCC[S-]	49.2
[CH2]C(=O)OC1CCN(Br)C1	[CH2-]C(=O)OC1CCN(Br)C1	47.0
NC(=O)C1=C[N]C(Cl)=N1	NC(=O)c1c[n-]c(Cl)n1	79.0
N#Cc1cccc(C(=O)[CH]c2ccccc2)c1	N#Cc1cccc(C(=O)[CH-]c2ccccc2)c1	60.8
N#C[CH]CC(=O)N=CC(F)(F)F	N#C[CH-]CC(=O)N=CC(F)(F)F	53.4
N#CC[CH]C(=O)N=CC(F)(F)F	N#CC[CH-]C(=O)N=CC(F)(F)F	72.3